Reaction thermochemistry (calculated, isolated molecules, 298.15 K, ±0.9 kcal/mol)

| reaction | type | heat of reaction (kcal/mol) |
| --- | --- | --- |
| OCc1cccc(C=CCC(F)(F)F)c1 + hydrogen, [H][H] -> OCc1cccc(CCCC(F)(F)F)c1 | hydrogenation of the C=C bond | -27.3 |
| OCc1cccc(C=CCCc2ccccc2)c1 + water, O -> OCc1cccc(CC(O)CCc2ccccc2)c1 | addition of water to the C=C bond | -9.5 |
| OCc1cccc(C=CCCl)c1 + water, O -> OCc1cccc(C(O)CCCl)c1 | addition of water to the C=C bond | -9.2 |
| Oc1cccc(C=CCC(F)(F)F)c1 + nitric acid, O[N+](=O)[O-] -> O=[N+]([O-])c1cc(O)cc(C=CCC(F)(F)F)c1 + water, O | nitration of the aromatic ring with nitric acid | -30.0 |
| Oc1cccc(C=CCC2CC2)c1 + water, O -> Oc1cccc(CC(O)CC2CC2)c1 | addition of water to the C=C bond | -9.6 |
| Oc1cccc(C=CCCc2ccccc2)c1 + hydrogen bromide, Br -> Oc1cccc(C(Br)CCCc2ccccc2)c1 | addition of hydrogen bromide to the C=C bond | -13.7 |
| SCC=Cc1cccc(-c2ccccc2)c1 + chlorine, ClCl -> SC(Cl)C=Cc1cccc(-c2ccccc2)c1 + hydrogen chloride, Cl | chlorination of a saturated carbon | -27.1 |
| SCC=Cc1cccc(Cc2ccccc2)c1 + nitric acid, O[N+](=O)[O-] -> O=[N+]([O-])c1c(C=CCS)cccc1Cc1ccccc1 + water, O | nitration of the aromatic ring with nitric acid | -26.8 |
| Sc1cccc(C=CCC2CC2)c1 + nitric acid, O[N+](=O)[O-] -> O=[N+]([O-])c1ccc(S)cc1C=CCC1CC1 + water, O | nitration of the aromatic ring with nitric acid | -27.5 |
| BrC=Cc1cccc(C2CC2)c1 + hydrogen, [H][H] -> BrCCc1cccc(C2CC2)c1 | hydrogenation of the C=C bond | -29.3 |
| Brc1cccc(C=Cc2ccccc2)c1 + 1,3-butadiene, C=CC=C -> Brc1cccc(C2CC=CCC2c2ccccc2)c1 | Diels-Alder reaction with 1,3-butadiene | -35.3 |
| Brc1cccc(C=Cc2ccco2)c1 + nitric acid, O[N+](=O)[O-] -> O=[N+]([O-])c1ccc(Br)cc1C=Cc1ccco1 + water, O | nitration of the aromatic ring with nitric acid | -25.4 |